Computed bond dissociation enthalpy by substituent (gas phase, 298.15 K, machine-learned potential, ±0.02 eV)

substituent: molecule; product; bond dissociation enthalpy (eV)
tert-butyl: Cc1cccc2cc(C(C)(C)C)[nH]c12; Cc1cccc2[c]c(C(C)(C)C)[nH]c12 + [H]; 5.121
carbamoyl: Cc1cccc2cc(C(N)=O)[nH]c12; Cc1cccc2[c]c(C(N)=O)[nH]c12 + [H]; 5.159
cyclopropyl: Cc1cccc2cc(C3CC3)[nH]c12; Cc1cccc2[c]c(C3CC3)[nH]c12 + [H]; 5.186
isopropyl: Cc1cccc2cc(C(C)C)[nH]c12; Cc1cccc2[c]c(C(C)C)[nH]c12 + [H]; 5.186
aminomethyl: Cc1cccc2cc(CN)[nH]c12; Cc1cccc2[c]c(CN)[nH]c12 + [H]; 5.188
hydroxymethyl: Cc1cccc2cc(CO)[nH]c12; Cc1cccc2[c]c(CO)[nH]c12 + [H]; 5.189
vinyl: C=Cc1cc2cccc(C)c2[nH]1; C=Cc1[c]c2cccc(C)c2[nH]1 + [H]; 5.196
amino: Cc1cccc2cc(N)[nH]c12; Cc1cccc2[c]c(N)[nH]c12 + [H]; 5.207
methylthio: CSc1cc2cccc(C)c2[nH]1; CSc1[c]c2cccc(C)c2[nH]1 + [H]; 5.208
ethynyl: C#Cc1cc2cccc(C)c2[nH]1; C#Cc1[c]c2cccc(C)c2[nH]1 + [H]; 5.222
hydroxy: Cc1cccc2cc(O)[nH]c12; Cc1cccc2[c]c(O)[nH]c12 + [H]; 5.228
nitro: Cc1cccc2cc([N+](=O)[O-])[nH]c12; Cc1cccc2[c]c([N+](=O)[O-])[nH]c12 + [H]; 5.283